# Bond lengths and angles, calculated (isolated molecules, atoms numbered as in the SMILES, hydrogens last)

## C=C(Cl)CO/C=C/c1ccccc1

bond     length (Å)
C1=C2    1.326
C2-Cl3   1.735
C2-C4    1.495
C4-O5    1.409
O5-C6    1.356
C6=C7    1.339
C7-C8    1.468
C8:C9    1.398
C9:C10   1.390
C10:C11  1.390
C11:C12  1.392
C12:C13  1.388
C13:C8   1.400
C1-H14   1.078
C1-H15   1.079
C4-H16   1.095
C4-H17   1.095
C6-H18   1.080
C7-H19   1.081
C9-H20   1.082
C10-H21  1.081
C11-H22  1.081
C12-H23  1.081
C13-H24  1.081

angle        value (degrees)
C1-C2-Cl3    121.6
C1-C2-C4     126.8
Cl3-C2-C4    111.6
C2-C4-O5     109.0
C4-O5-C6     115.9
O5-C6-C7     127.3
C6-C7-C8     123.4
C7-C8-C9     119.0
C7-C8-C13    122.8
C9-C8-C13    118.2
C8-C9-C10    121.1
C9-C10-C11   120.1
C10-C11-C12  119.4
C11-C12-C13  120.4

## C=C(Cl)CO/C=C\c1ccccc1

bond     length (Å)
C1=C2    1.326
C2-Cl3   1.735
C2-C4    1.501
C4-O5    1.411
O5-C6    1.362
C6=C7    1.338
C7-C8    1.462
C8:C9    1.401
C9:C10   1.388
C10:C11  1.391
C11:C12  1.391
C12:C13  1.390
C13:C8   1.402
C1-H14   1.078
C1-H15   1.080
C4-H16   1.094
C4-H17   1.089
C6-H18   1.084
C7-H19   1.082
C9-H20   1.082
C10-H21  1.081
C11-H22  1.081
C12-H23  1.081
C13-H24  1.078

angle        value (degrees)
C1-C2-Cl3    121.7
C1-C2-C4     126.2
Cl3-C2-C4    112.1
C2-C4-O5     112.0
C4-O5-C6     114.5
O5-C6-C7     123.8
C6-C7-C8     129.4
C7-C8-C9     117.8
C7-C8-C13    124.0
C9-C8-C13    118.1
C8-C9-C10    121.3
C9-C10-C11   120.0
C10-C11-C12  119.4
C11-C12-C13  120.7

## C=C(F)CO/C=C/CC(C)=O

bond     length (Å)
C1=C2    1.321
C2-F3    1.348
C2-C4    1.490
C4-O5    1.408
O5-C6    1.357
C6=C7    1.333
C7-C8    1.493
C8-C9    1.519
C9-C10   1.507
C9=O11   1.210
C1-H12   1.078
C1-H13   1.076
C4-H14   1.095
C4-H15   1.095
C6-H16   1.081
C7-H17   1.080
C8-H18   1.096
C8-H19   1.093
C10-H20  1.090
C10-H21  1.085
C10-H22  1.091

angle       value (degrees)
C1-C2-F3    121.0
C1-C2-C4    129.0
F3-C2-C4    110.0
C2-C4-O5    108.7
C4-O5-C6    115.5
O5-C6-C7    127.7
C6-C7-C8    121.2
C7-C8-C9    113.3
C8-C9-C10   115.9
C8-C9-O11   122.0
C10-C9-O11  122.1

## C=C(F)CO/C=C\N(C)C

bond     length (Å)
C1=C2    1.322
C2-F3    1.351
C2-C4    1.496
C4-O5    1.408
O5-C6    1.374
C6=C7    1.337
C7-N8    1.401
N8-C9    1.452
N8-C10   1.457
C1-H11   1.078
C1-H12   1.079
C4-H13   1.089
C4-H14   1.095
C6-H15   1.083
C7-H16   1.083
C9-H17   1.088
C9-H18   1.088
C9-H19   1.099
C10-H20  1.098
C10-H21  1.089
C10-H22  1.084

angle      value (degrees)
C1-C2-F3   121.1
C1-C2-C4   128.5
F3-C2-C4   110.5
C2-C4-O5   112.1
C4-O5-C6   113.5
O5-C6-C7   122.8
C6-C7-N8   126.9
C7-N8-C9   112.7
C7-N8-C10  115.6
C9-N8-C10  111.4

## C=C(F)CO/C=C/OC

bond    length (Å)
C1=C2   1.321
C2-F3   1.349
C2-C4   1.490
C4-O5   1.409
O5-C6   1.377
C6=C7   1.335
C7-O8   1.353
O8-C9   1.413
C1-H10  1.078
C1-H11  1.076
C4-H12  1.095
C4-H13  1.096
C6-H14  1.082
C7-H15  1.080
C9-H16  1.084
C9-H17  1.092
C9-H18  1.092

angle     value (degrees)
C1-C2-F3  121.1
C1-C2-C4  128.6
F3-C2-C4  110.3
C2-C4-O5  109.1
C4-O5-C6  112.3
O5-C6-C7  118.6
C6-C7-O8  127.2
C7-O8-C9  115.4

## C=C(F)CO/C=C\OC

bond    length (Å)
C1=C2   1.322
C2-F3   1.349
C2-C4   1.495
C4-O5   1.415
O5-C6   1.360
C6=C7   1.336
C7-O8   1.366
O8-C9   1.418
C1-H10  1.077
C1-H11  1.078
C4-H12  1.088
C4-H13  1.090
C6-H14  1.079
C7-H15  1.084
C9-H16  1.085
C9-H17  1.091
C9-H18  1.092

angle     value (degrees)
C1-C2-F3  120.7
C1-C2-C4  128.8
F3-C2-C4  110.5
C2-C4-O5  112.6
C4-O5-C6  118.5
O5-C6-C7  131.1
C6-C7-O8  125.5
C7-O8-C9  112.6